## Tautomers (computed, gas phase, 298.15 K, machine-learned potential, ±1.7 kJ/mol)

| tautomer A | tautomer B | ΔH (A to B) (kJ/mol) | ΔG (A to B) (kJ/mol) | B at equilibrium (%) |
| --- | --- | --- | --- | --- |
| SC=CCC1CC1 | S=CCCC1CC1 | 5 | 6 | 8 |
| SC=CCCc1ccccc1 | S=CCCCc1ccccc1 | 7 | 7 | 7 |